Bonds broken and formed (computed, isolated molecules, 298.15 K, bond dissociation enthalpies in kJ/mol, ±2 kJ/mol):

CC(O)COS(=O)(=O)O + hydrogen ([H][H]) -> CCCOS(=O)(=O)O + water (O); broken C-O in CC(O)COS(=O)(=O)O 418.5, H-H in hydrogen ([H][H]) 435.4; formed C-H in CCCOS(=O)(=O)O 416.7, O-H in water (O) 496.4; ΔH 853.9 - 913.1 = -59.2 kJ/mol

CCc1nccc(C=O)n1 + hydrogen chloride (Cl) -> O=Cc1ccnc(CCl)n1 + methane (C); broken C-C in CCc1nccc(C=O)n1 336.1, Cl-H in hydrogen chloride (Cl) 431.1; formed C-Cl in O=Cc1ccnc(CCl)n1 301.2, C-H in methane (C) 438.0; ΔH 767.2 - 739.2 = 28.0 kJ/mol